Bond lengths and angles (calculated, gas phase, atoms numbered as in the SMILES, hydrogens last)

ClC[C@H](Cl)CCBr:

bond: length (Å)
Cl1-C2: 1.784
C2-C3: 1.515
C3-Cl4: 1.798
C3-C5: 1.515
C5-C6: 1.512
C6-Br7: 1.948
C2-H8: 1.087
C2-H9: 1.084
C3-H10: 1.087
C5-H11: 1.094
C5-H12: 1.090
C6-H13: 1.084
C6-H14: 1.085

angle: value (degrees)
Cl1-C2-C3: 110.4
C2-C3-Cl4: 106.2
C2-C3-C5: 113.5
Cl4-C3-C5: 109.8
C3-C5-C6: 114.3
C5-C6-Br7: 111.5

CC(=O)NC/C(=N/O)P(C)C:

bond: length (Å)
C1-C2: 1.508
C2=O3: 1.219
C2-N4: 1.360
N4-C5: 1.450
C5-C6: 1.508
C6=N7: 1.283
N7-O8: 1.403
C6-P9: 1.839
P9-C10: 1.839
P9-C11: 1.837
C1-H12: 1.087
C1-H13: 1.088
C1-H14: 1.088
N4-H15: 1.004
C5-H16: 1.090
C5-H17: 1.087
O8-H18: 0.960
C10-H19: 1.089
C10-H20: 1.085
C10-H21: 1.090
C11-H22: 1.090
C11-H23: 1.090
C11-H24: 1.088

angle: value (degrees)
C1-C2-O3: 122.0
C1-C2-N4: 115.4
O3-C2-N4: 122.6
C2-N4-C5: 123.1
N4-C5-C6: 110.0
C5-C6-N7: 113.3
C5-C6-P9: 120.9
N7-C6-P9: 125.1
C6-N7-O8: 111.9
C6-P9-C10: 101.9
C6-P9-C11: 99.8
C10-P9-C11: 98.2

CS(=O)(=O)c1nc(Oc2ccccc2)cnc1C=O:

bond: length (Å)
C1-S2: 1.761
S2=O3: 1.433
S2=O4: 1.433
S2-C5: 1.794
C5:N6: 1.335
N6:C7: 1.313
C7-O8: 1.342
O8-C9: 1.399
C9:C10: 1.385
C10:C11: 1.390
C11:C12: 1.392
C12:C13: 1.390
C13:C14: 1.391
C7:C15: 1.410
C15:N16: 1.313
N16:C17: 1.347
C17-C18: 1.498
C18=O19: 1.205
C17:C5: 1.389
C14:C9: 1.383
C1-H20: 1.089
C1-H21: 1.085
C1-H22: 1.085
C10-H23: 1.080
C11-H24: 1.080
C12-H25: 1.080
C13-H26: 1.080
C14-H27: 1.080
C15-H28: 1.082
C18-H29: 1.098

angle: value (degrees)
C1-S2-O3: 108.8
C1-S2-O4: 108.9
C1-S2-C5: 103.6
O3-S2-O4: 119.8
O3-S2-C5: 107.3
O4-S2-C5: 107.3
S2-C5-N6: 114.8
S2-C5-C17: 122.1
N6-C5-C17: 123.1
C5-N6-C7: 116.2
N6-C7-O8: 120.6
N6-C7-C15: 122.1
O8-C7-C15: 117.3
C7-O8-C9: 117.0

Fc1ccc([C@H]2C=CCC[C@@H]2C2CCC2)cc1:

bond: length (Å)
F1-C2: 1.345
C2:C3: 1.384
C3:C4: 1.389
C4:C5: 1.396
C5-C6: 1.513
C6-C7: 1.510
C7=C8: 1.334
C8-C9: 1.499
C9-C10: 1.522
C10-C11: 1.527
C11-C12: 1.517
C12-C13: 1.548
C13-C14: 1.543
C14-C15: 1.543
C5:C16: 1.392
C16:C17: 1.392
C17:C2: 1.381
C11-C6: 1.538
C15-C12: 1.551
C3-H18: 1.080
C4-H19: 1.082
C6-H20: 1.097
C7-H21: 1.084
C8-H22: 1.083
C9-H23: 1.092
C9-H24: 1.095
C10-H25: 1.091
C10-H26: 1.095
C11-H27: 1.098
C12-H28: 1.095
C13-H29: 1.088
C13-H30: 1.092
C14-H31: 1.089
C14-H32: 1.087
C15-H33: 1.090
C15-H34: 1.087
C16-H35: 1.082
C17-H36: 1.080

angle: value (degrees)
F1-C2-C3: 118.8
F1-C2-C17: 119.0
C3-C2-C17: 122.1
C2-C3-C4: 118.5
C3-C4-C5: 121.3
C4-C5-C6: 120.3
C4-C5-C16: 118.4
C6-C5-C16: 121.3
C5-C6-C7: 109.9
C5-C6-C11: 112.4
C7-C6-C11: 111.3
C6-C7-C8: 124.3
C7-C8-C9: 123.0
C8-C9-C10: 111.1